# Geometry of CC(=O)[C@H]1CC(=O)N(N)C1, C6H10N2O2 (computed, isolated molecules, Å, at the energy minimum)

Rotational constants (GHz): 2.772, 0.849, 0.693

20
CC(=O)[C@H]1CC(=O)N(N)C1 C6H10N2O2
H -1.1189 -0.3896 1.8436
H 0.2868 3.5359 -0.6594
H -0.9844 -0.6406 -1.1672
C -0.4595 -0.5676 -0.2124
H 0.5188 -2.5532 -1.9062
H 1.0445 0.5604 -1.3691
C 0.6417 0.5014 -0.3605
N -0.0768 1.7120 -0.0197
C -1.1182 1.4867 0.8425
O -1.6618 2.3558 1.4922
H 1.4698 0.3352 0.3370
H 0.3665 3.3450 0.9451
H 1.3203 -3.5299 -0.6461
H -2.4369 -0.2105 0.6947
N 0.6404 2.9188 0.0625
C 1.0243 -2.5286 -0.9409
C -1.3841 -0.0005 0.8601
C 0.1227 -1.9306 0.1076
O -0.1080 -2.4939 1.1532
H 1.9129 -1.9060 -1.0571